Calculated conformers (isolated molecules, atoms numbered as in the SMILES, hydrogens last, machine-learned potential, ±0.004 eV)

COC(CC1CC1)(OC)OC

{"conformer": "1", "shape": "C1-O2-C3-C4 58°; O2-C3-C4-C5 167°; C3-C4-C5-C6 156°; O2-C3-O8-C9 -62°; O2-C3-O10-C11 -58°", "delta_e_ev": 0.000}
{"conformer": "2", "shape": "C1-O2-C3-C4 -58°; O2-C3-C4-C5 -58°; C3-C4-C5-C6 -178°; O2-C3-O8-C9 56°; O2-C3-O10-C11 -178°", "delta_e_ev": 0.021}
{"conformer": "3", "shape": "C1-O2-C3-C4 58°; O2-C3-C4-C5 55°; C3-C4-C5-C6 88°; O2-C3-O8-C9 -24°; O2-C3-O10-C11 -59°", "delta_e_ev": 0.023}
{"conformer": "4", "shape": "C1-O2-C3-C4 -56°; O2-C3-C4-C5 -59°; C3-C4-C5-C6 -37°; O2-C3-O8-C9 58°; O2-C3-O10-C11 180°", "delta_e_ev": 0.074}
{"conformer": "5", "shape": "C1-O2-C3-C4 122°; O2-C3-C4-C5 53°; C3-C4-C5-C6 -160°; O2-C3-O8-C9 56°; O2-C3-O10-C11 -178°", "delta_e_ev": 0.099}

COC(CC1CC1)OC

{"conformer": "1", "shape": "C1-O2-C3-C4 -173°; O2-C3-C4-C5 179°; C3-C4-C5-C6 -155°; O2-C3-O8-C9 62°", "delta_e_ev": 0.000}
{"conformer": "2", "shape": "C1-O2-C3-C4 170°; O2-C3-C4-C5 -69°; C3-C4-C5-C6 -152°; O2-C3-O8-C9 -64°", "delta_e_ev": 0.002}
{"conformer": "3", "shape": "C1-O2-C3-C4 64°; O2-C3-C4-C5 64°; C3-C4-C5-C6 -162°; O2-C3-O8-C9 -62°", "delta_e_ev": 0.048}
{"conformer": "4", "shape": "C1-O2-C3-C4 89°; O2-C3-C4-C5 -174°; C3-C4-C5-C6 85°; O2-C3-O8-C9 68°", "delta_e_ev": 0.055}

COC(CC1CCC1)(OC)N(C)C

{"conformer": "1", "shape": "C1-O2-C3-C4 55°; O2-C3-C4-C5 55°; C3-C4-C5-C6 99°; O2-C3-O9-C10 -61°; O2-C3-N11-C12 -175°", "delta_e_ev": 0.000}
{"conformer": "2", "shape": "C1-O2-C3-C4 179°; O2-C3-C4-C5 -23°; C3-C4-C5-C6 77°; O2-C3-O9-C10 62°; O2-C3-N11-C12 178°", "delta_e_ev": 0.017}
{"conformer": "3", "shape": "C1-O2-C3-C4 -63°; O2-C3-C4-C5 -47°; C3-C4-C5-C6 -178°; O2-C3-O9-C10 -15°; O2-C3-N11-C12 60°", "delta_e_ev": 0.046}
{"conformer": "4", "shape": "C1-O2-C3-C4 172°; O2-C3-C4-C5 76°; C3-C4-C5-C6 -168°; O2-C3-O9-C10 63°; O2-C3-N11-C12 -46°", "delta_e_ev": 0.087}

COC(CC1CCC1)(OC)c1cccs1

{"conformer": "1", "shape": "C1-O2-C3-C4 -56°; O2-C3-C4-C5 -57°; C3-C4-C5-C6 -81°; O2-C3-O9-C10 57°; O2-C3-C11-C12 -174°", "delta_e_ev": 0.000}
{"conformer": "2", "shape": "C1-O2-C3-C4 -178°; O2-C3-C4-C5 176°; C3-C4-C5-C6 70°; O2-C3-O9-C10 53°; O2-C3-C11-C12 -54°", "delta_e_ev": 0.039}
{"conformer": "3", "shape": "C1-O2-C3-C4 172°; O2-C3-C4-C5 69°; C3-C4-C5-C6 -172°; O2-C3-O9-C10 64°; O2-C3-C11-C12 -28°", "delta_e_ev": 0.073}
{"conformer": "4", "shape": "C1-O2-C3-C4 -171°; O2-C3-C4-C5 -67°; C3-C4-C5-C6 173°; O2-C3-O9-C10 -64°; O2-C3-C11-C12 -150°", "delta_e_ev": 0.094}
{"conformer": "5", "shape": "C1-O2-C3-C4 54°; O2-C3-C4-C5 171°; C3-C4-C5-C6 173°; O2-C3-O9-C10 -49°; O2-C3-C11-C12 -31°", "delta_e_ev": 0.129}

COC(C[C@H]1CO1)(OC)C(C)=O

{"conformer": "1", "shape": "C1-O2-C3-C4 175°; O2-C3-C4-C5 178°; C3-C4-C5-C6 -155°; O2-C3-O8-C9 -61°; O2-C3-C10-C11 -118°", "delta_e_ev": 0.000}
{"conformer": "2", "shape": "C1-O2-C3-C4 174°; O2-C3-C4-C5 177°; C3-C4-C5-C6 95°; O2-C3-O8-C9 -60°; O2-C3-C10-C11 -130°", "delta_e_ev": 0.008}
{"conformer": "3", "shape": "C1-O2-C3-C4 50°; O2-C3-C4-C5 172°; C3-C4-C5-C6 -158°; O2-C3-O8-C9 -64°; O2-C3-C10-C11 -74°", "delta_e_ev": 0.061}
{"conformer": "4", "shape": "C1-O2-C3-C4 -179°; O2-C3-C4-C5 179°; C3-C4-C5-C6 -154°; O2-C3-O8-C9 61°; O2-C3-C10-C11 -57°", "delta_e_ev": 0.078}
{"conformer": "5", "shape": "C1-O2-C3-C4 -68°; O2-C3-C4-C5 -53°; C3-C4-C5-C6 101°; O2-C3-O8-C9 -173°; O2-C3-C10-C11 -35°", "delta_e_ev": 0.114}

COC(C[C@H]1CO1)(OC)C(F)(F)F

{"conformer": "1", "shape": "C1-O2-C3-C4 -57°; O2-C3-C4-C5 -174°; C3-C4-C5-C6 104°; O2-C3-O8-C9 55°; O2-C3-C10-F11 -166°", "delta_e_ev": 0.000}
{"conformer": "2", "shape": "C1-O2-C3-C4 -178°; O2-C3-C4-C5 -67°; C3-C4-C5-C6 85°; O2-C3-O8-C9 -63°; O2-C3-C10-F11 -76°", "delta_e_ev": 0.023}
{"conformer": "3", "shape": "C1-O2-C3-C4 -57°; O2-C3-C4-C5 93°; C3-C4-C5-C6 97°; O2-C3-O8-C9 54°; O2-C3-C10-F11 73°", "delta_e_ev": 0.071}
{"conformer": "4", "shape": "C1-O2-C3-C4 179°; O2-C3-C4-C5 45°; C3-C4-C5-C6 114°; O2-C3-O8-C9 -61°; O2-C3-C10-F11 48°", "delta_e_ev": 0.077}
{"conformer": "5", "shape": "C1-O2-C3-C4 -65°; O2-C3-C4-C5 -61°; C3-C4-C5-C6 82°; O2-C3-O8-C9 51°; O2-C3-C10-F11 60°", "delta_e_ev": 0.082}